Bond dissociation enthalpies (computed, isolated molecules, 298.15 K, machine-learned potential, ±1.9 kJ/mol)

C=CC(=C)C=CCF:

| bond | radicals formed | bond dissociation enthalpy (kJ/mol) |
| --- | --- | --- |
| C-H | [CH]=C(C=C)C=CCF + [H] | 472 |
| C-H | [CH]=CC(=C)C=CCF + [H] | 465 |
| C-H | C=CC(=C)C=[C]CF + [H] | 462 |
| C-C | C=[C]C=C + [CH]=CCF | 436 |
| C-C | [CH]=C + C=[C]C=CCF | 432 |
| C-C | [CH]=CC(=C)C=C + [CH2]F | 431 |
| C-H | C=CC(=C)[C]=CCF + [H] | 426 |
| C-H | C=[C]C(=C)C=CCF + [H] | 422 |
| C-F | [CH2]C=CC(=C)C=C + [F] | 388 |
| C-H | C=CC(=C)C=C[CH]F + [H] | 335 |

C#Cc1cc(O)[nH]n1:

| bond | radicals formed | bond dissociation enthalpy (kJ/mol) |
| --- | --- | --- |
| C-C | [C]#C + Oc1c[c]n[nH]1 | 597 |
| C-H | [C]#Cc1cc(O)[nH]n1 + [H] | 546 |
| C-H | C#Cc1[c]c(O)[nH]n1 + [H] | 509 |
| C-O | C#Cc1c[c][nH]n1 + [OH] | 485 |
| N-H | C#CC1=N[N]C(O)=C1 + [H] | 389 |
| O-H | C#Cc1cc([O])[nH]n1 + [H] | 322 |

NCc1nsnc1F:

| bond | radicals formed | bond dissociation enthalpy (kJ/mol) |
| --- | --- | --- |
| C-F | NCc1[c]nsn1 + [F] | 525 |
| N-H | [NH]Cc1nsnc1F + [H] | 424 |
| C-C | [CH2]N + Fc1[c]nsn1 | 417 |
| C-H | N[CH]c1nsnc1F + [H] | 319 |
| C-N | [NH2] + [CH2]c1nsnc1F | 310 |